## Conformers (calculated, gas phase, atoms numbered as in the SMILES, hydrogens last, machine-learned potential, ±0.1 kcal/mol)

### N#C[C@H](Br)Cc1ccc(Cl)cc1

conformer: shape, ΔE (kcal/mol)
- 1: C2-C3-C5-C6 -65°; C3-C5-C6-C7 -89°, 0.00
- 2: C2-C3-C5-C6 59°; C3-C5-C6-C7 -83°, 0.47
- 3: C2-C3-C5-C6 -173°; C3-C5-C6-C7 -100°, 0.51

### N#C[C@H](Br)Cc1ccc(N)cc1

- 1: C2-C3-C5-C6 -65°; C3-C5-C6-C7 -88°; C8-C9-N10-H18 27°, 0.00
- 2: C2-C3-C5-C6 -65°; C3-C5-C6-C7 -88°; C8-C9-N10-H18 -157°, 0.10
- 3: C2-C3-C5-C6 -173°; C3-C5-C6-C7 -100°; C8-C9-N10-H18 -25°, 0.72
- 4: C2-C3-C5-C6 61°; C3-C5-C6-C7 99°; C8-C9-N10-H18 -156°, 0.75

### N#CC(C#N)CC1CC1

- 1: C2-C3-C6-C7 176°; C3-C6-C7-C8 -149°, 0.00
- 2: C2-C3-C6-C7 -61°; C3-C6-C7-C8 -156°, 0.17
- 3: C2-C3-C6-C7 64°; C3-C6-C7-C8 -156°, 0.40

### N#CC(C#N)C[C@H]1CO1

- 1: C2-C3-C6-C7 -63°; C3-C6-C7-C8 -136°, 0.00
- 2: C2-C3-C6-C7 -63°; C3-C6-C7-C8 92°, 0.98
- 3: C2-C3-C6-C7 -62°; C3-C6-C7-C8 93°, 1.29
- 4: C2-C3-C6-C7 59°; C3-C6-C7-C8 90°, 1.72
- 5: C2-C3-C6-C7 -61°; C3-C6-C7-C8 -149°, 2.15

### N#CC(C#N)Cc1ccc(C(F)(F)F)cc1

- 1: C2-C3-C6-C7 62°; C3-C6-C7-C8 90°; C9-C10-C11-F12 82°, 0.00
- 2: C2-C3-C6-C7 -62°; C3-C6-C7-C8 -89°; C9-C10-C11-F12 -152°, 0.03
- 3: C2-C3-C6-C7 65°; C3-C6-C7-C8 -90°; C9-C10-C11-F12 -29°, 0.21
- 4: C2-C3-C6-C7 58°; C3-C6-C7-C8 13°; C9-C10-C11-F12 -154°, 2.67

### N#C[C@H](C=O)CC1CC1

- 1: C2-C3-C4-O5 -167°; C2-C3-C6-C7 53°; C3-C6-C7-C8 85°, 0.00
- 2: C2-C3-C4-O5 150°; C2-C3-C6-C7 -60°; C3-C6-C7-C8 -80°, 0.01
- 3: C2-C3-C4-O5 -146°; C2-C3-C6-C7 59°; C3-C6-C7-C8 -154°, 0.11
- 4: C2-C3-C4-O5 138°; C2-C3-C6-C7 -172°; C3-C6-C7-C8 153°, 0.46
- 5: C2-C3-C4-O5 125°; C2-C3-C6-C7 -177°; C3-C6-C7-C8 -157°, 0.56